Bond lengths and angles, calculated (gas phase, atoms numbered as in the SMILES, hydrogens last)

C[C@]1(Nc2nnc3cnncc3n2)N[C@@H]2[C@H](CCS1)N2C#N

bond: length (Å)
C1-C2: 1.520
C2-N3: 1.451
N3-C4: 1.349
C4:N5: 1.380
N5:N6: 1.294
N6:C7: 1.356
C7:C8: 1.418
C8:N9: 1.306
N9:N10: 1.376
N10:C11: 1.305
C11:C12: 1.426
C12:N13: 1.340
C2-N14: 1.436
N14-C15: 1.424
C15-C16: 1.497
C16-C17: 1.504
C17-C18: 1.519
C18-S19: 1.806
C16-N20: 1.489
N20-C21: 1.351
C21#N22: 1.160
S19-C2: 1.881
N13:C4: 1.325
N20-C15: 1.463
C12:C7: 1.393
C1-H23: 1.089
C1-H24: 1.086
C1-H25: 1.090
N3-H26: 1.006
C8-H27: 1.082
C11-H28: 1.082
N14-H29: 1.012
C15-H30: 1.083
C16-H31: 1.084
C17-H32: 1.091
C17-H33: 1.093
C18-H34: 1.090
C18-H35: 1.088

angle: value (degrees)
C1-C2-N3: 106.5
C1-C2-N14: 110.8
C1-C2-S19: 106.9
N3-C2-N14: 109.4
N3-C2-S19: 109.1
N14-C2-S19: 113.8
C2-N3-C4: 125.8
N3-C4-N5: 115.7
N3-C4-N13: 117.9
N5-C4-N13: 126.4
C4-N5-N6: 119.2
N5-N6-C7: 117.9
N6-C7-C8: 121.0
N6-C7-C12: 121.2

C#CCC[C@H](Cl)C1CC1

bond: length (Å)
C1#C2: 1.206
C2-C3: 1.462
C3-C4: 1.529
C4-C5: 1.517
C5-Cl6: 1.808
C5-C7: 1.495
C7-C8: 1.496
C8-C9: 1.504
C9-C7: 1.505
C1-H10: 1.061
C3-H11: 1.090
C3-H12: 1.090
C4-H13: 1.092
C4-H14: 1.091
C5-H15: 1.090
C7-H16: 1.082
C8-H17: 1.079
C8-H18: 1.080
C9-H19: 1.079
C9-H20: 1.080

angle: value (degrees)
C1-C2-C3: 178.0
C2-C3-C4: 112.0
C3-C4-C5: 114.0
C4-C5-Cl6: 109.4
C4-C5-C7: 112.7
Cl6-C5-C7: 109.4
C5-C7-C8: 119.1
C5-C7-C9: 117.5
C8-C7-C9: 60.1
C7-C8-C9: 60.2
C8-C9-C7: 59.6